Pair of linked rings of single atoms of S and Zn, Zn12S12, calculated

Start (Å):
Zn (4.35, -0.03, 0.07); Zn (3.60, 2.21, -0.15); Zn (2.00, 3.55, -0.00); Zn (-0.03, 4.27, 0.04); Zn (-2.18, 3.67, 0.05); Zn (-3.68, 2.05, 0.05); Zn (-4.11, 0.06, -0.04); Zn (-3.54, -2.02, -0.04); Zn (-2.26, -3.84, 0.04); Zn (0.04, -4.22, 0.04); Zn (1.93, -3.60, 0.04); Zn (3.72, -2.12, 0.09); S (8.69, 0.06, -0.00); S (7.94, -0.01, 2.14); S (6.49, 0.01, 3.51); S (4.24, 0.01, 4.15); S (2.16, -0.13, 3.82); S (0.74, 0.04, 2.08); S (0.34, 0.03, 0.01); S (0.78, -0.06, -2.01); S (2.23, -0.04, -3.68); S (4.40, 0.06, -4.18); S (6.38, -0.05, -3.49); S (7.95, 0.03, -1.98)

Relaxed: Zn12S12
Energy released: 22.4 eV, ±2%

Heated to 2200 K, 1.5 ps at each temperature: Zn5S12 and 7 Zn